Reaction energies (calculated, isolated molecules, 298.15 K, ±0.6 kcal/mol)

| reaction | type | reaction enthalpy (kcal/mol) | ΔG (kcal/mol) | log10 K |
| --- | --- | --- | --- | --- |
| C=Cc1cscc1C#N + Br ⇌ N#Cc1cscc1CCBr | addition of hydrogen bromide to the C=C bond | -16.0 | -5.2 | 3.8 |